**Isomers of C8H14N2O2 (computed, gas phase, 298.15 K, machine-learned potential, ±0.9 kJ/mol)**

isomer: enthalpy above the lowest of these (kJ/mol)
NC/C=N/OC(=O)CC1CCC1: 0
NC/C=N\OC(=O)CC1CCC1: 4